**Computed reaction enthalpies from bond strengths (gas phase, 298.15 K, bond dissociation enthalpies in kJ/mol, ±2 kJ/mol)**

O=C1NC(=O)C([N+](=O)[O-])C1Cl + N -> NC1C(=O)NC(=O)C1Cl + O=[NH+][O-]: ΔH 13.3 kJ/mol
  broken: C-N in O=C1NC(=O)C([N+](=O)[O-])C1Cl 201.4, N-H in N 448.6
  formed: C-N in NC1C(=O)NC(=O)C1Cl 342.2, N-H in O=[NH+][O-] 294.5

O=C1NC(=O)C(c2ccco2)C1Cl + F -> O=C1NC(=O)C(c2ccco2)C1F + Cl: ΔH 21.1 kJ/mol
  broken: C-Cl in O=C1NC(=O)C(c2ccco2)C1Cl 314.0, F-H in F 570.3
  formed: C-F in O=C1NC(=O)C(c2ccco2)C1F 432.1, Cl-H in Cl 431.1

O=CC1CC(=O)NC1=O + F -> O=CF + O=C1CCC(=O)N1: ΔH -10.4 kJ/mol
  broken: C-C in O=CC1CC(=O)NC1=O 320.6, F-H in F 570.3
  formed: C-F in O=CF 504.0, C-H in O=C1CCC(=O)N1 397.3